**Computed proton affinities of CS(=O)N1CC1CO (isolated molecules, 298.15 K, ±0.5 kcal/mol)**

| ion formed | atom | proton affinity (kcal/mol) |
| --- | --- | --- |
| CS(=[OH+])N1CC1CO | O | 213.1 |